## Conformers, calculated (isolated molecules, atoms numbered as in the SMILES, hydrogens last, ±0.004 eV)

### C#C[C@@H]1C[N@@]1[C@@H](COC)[C@H]1CCCCCc2cnccc21

conformer: shape, energy above the lowest (eV)
- 1: C4-N5-C6-C7 143°; N5-C6-C7-O8 -78°; C6-C7-O8-C9 177°; N5-C6-C10-C11 54°, 0.000
- 2: C4-N5-C6-C7 144°; N5-C6-C7-O8 177°; C6-C7-O8-C9 179°; N5-C6-C10-C11 -67°, 0.120
- 3: C4-N5-C6-C7 144°; N5-C6-C7-O8 -78°; C6-C7-O8-C9 174°; N5-C6-C10-C11 -67°, 0.136
- 4: C4-N5-C6-C7 61°; N5-C6-C7-O8 -60°; C6-C7-O8-C9 180°; N5-C6-C10-C11 -46°, 0.155
- 5: C4-N5-C6-C7 36°; N5-C6-C7-O8 78°; C6-C7-O8-C9 168°; N5-C6-C10-C11 56°, 0.170

### C#C[C@@H]1C[N@@]1[C@H](COC)[C@H]1CCCCCc2cnccc21

- 1: C4-N5-C6-C7 -77°; N5-C6-C7-O8 177°; C6-C7-O8-C9 175°; N5-C6-C10-C11 -61°, 0.000
- 2: C4-N5-C6-C7 -75°; N5-C6-C7-O8 79°; C6-C7-O8-C9 -177°; N5-C6-C10-C11 -57°, 0.010
- 3: C4-N5-C6-C7 -72°; N5-C6-C7-O8 177°; C6-C7-O8-C9 177°; N5-C6-C10-C11 -64°, 0.046
- 4: C4-N5-C6-C7 -86°; N5-C6-C7-O8 73°; C6-C7-O8-C9 -179°; N5-C6-C10-C11 61°, 0.063
- 5: C4-N5-C6-C7 -85°; N5-C6-C7-O8 -178°; C6-C7-O8-C9 179°; N5-C6-C10-C11 70°, 0.116

### C#C[C@@H]1CN[C@](C#CCN)(B(O)OC#N)C1

- 1: C8-C9-N10-H24 -55°; N5-C6-B11-O12 -108°; C6-B11-O12-H26 175°; C6-B11-O13-C14 -2°, 0.000
- 2: C8-C9-N10-H24 -59°; N5-C6-B11-O12 25°; C6-B11-O12-H26 1°; C6-B11-O13-C14 -176°, 0.033
- 3: C8-C9-N10-H24 -173°; N5-C6-B11-O12 10°; C6-B11-O12-H26 5°; C6-B11-O13-C14 -9°, 0.056
- 4: C8-C9-N10-H24 58°; N5-C6-B11-O12 -112°; C6-B11-O12-H26 -1°; C6-B11-O13-C14 -178°, 0.103

### C#C[C@@H]1CN[C@@](C(N)=O)(C(F)(F)S(=O)(=O)CN(C)C)[C@@H]1P(C)C

- 1: N5-C6-C7-N8 -36°; C6-C7-N8-H29 -168°; N5-C6-C10-F11 174°; C6-C10-S13-O14 -18°; C10-S13-C16-N17 -165°, 0.000
- 2: N5-C6-C7-N8 -3°; C6-C7-N8-H29 -6°; N5-C6-C10-F11 167°; C6-C10-S13-O14 -74°; C10-S13-C16-N17 157°; hydrogen bond N5-H···O15 2.11 Å, 0.148
- 3: N5-C6-C7-N8 -13°; C6-C7-N8-H29 174°; N5-C6-C10-F11 176°; C6-C10-S13-O14 -62°; C10-S13-C16-N17 174°; hydrogen bond N5-H···O15 2.09 Å, 0.165
- 4: N5-C6-C7-N8 -27°; C6-C7-N8-H29 176°; N5-C6-C10-F11 48°; C6-C10-S13-O14 -3°; C10-S13-C16-N17 66°, 0.170
- 5: N5-C6-C7-N8 -5°; C6-C7-N8-H29 -175°; N5-C6-C10-F11 44°; C6-C10-S13-O14 -88°; C10-S13-C16-N17 61°; hydrogen bond N5-H···O15 2.12 Å, 0.198

### C#C[C@@H]1CN[C@@](C(N)=O)(C(F)(F)S(=O)(=O)CN(C)C)[C@H]1P(C)C

- 1: N5-C6-C7-N8 2°; C6-C7-N8-H29 20°; N5-C6-C10-F11 72°; C6-C10-S13-O14 -46°; C10-S13-C16-N17 -60°; hydrogen bond N5-H···O15 2.24 Å, 0.000
- 2: N5-C6-C7-N8 6°; C6-C7-N8-H29 -8°; N5-C6-C10-F11 59°; C6-C10-S13-O14 -66°; C10-S13-C16-N17 178°; hydrogen bond N5-H···O15 2.08 Å, 0.071
- 3: N5-C6-C7-N8 23°; C6-C7-N8-H29 166°; N5-C6-C10-F11 176°; C6-C10-S13-O14 54°; C10-S13-C16-N17 -83°, 0.149
- 4: N5-C6-C7-N8 8°; C6-C7-N8-H29 177°; N5-C6-C10-F11 167°; C6-C10-S13-O14 28°; C10-S13-C16-N17 -170°; hydrogen bond N5-H···O14 2.21 Å, 0.183
- 5: N5-C6-C7-N8 -171°; C6-C7-N8-H29 -167°; N5-C6-C10-F11 167°; C6-C10-S13-O14 -69°; C10-S13-C16-N17 -160°, 0.193

### C#C[C@@H]1CN[C@](C(N)=O)(C(F)(F)S(=O)(=O)CN(C)C)[C@H]1P(C)C

- 1: N5-C6-C7-N8 22°; C6-C7-N8-H29 -15°; N5-C6-C10-F11 -48°; C6-C10-S13-O14 -145°; C10-S13-C16-N17 102°; hydrogen bond N5-H···O15 2.27 Å, 0.000
- 2: N5-C6-C7-N8 15°; C6-C7-N8-H29 -3°; N5-C6-C10-F11 -167°; C6-C10-S13-O14 -59°; C10-S13-C16-N17 83°; hydrogen bond N5-H···O15 2.29 Å, 0.059
- 3: N5-C6-C7-N8 15°; C6-C7-N8-H29 -170°; N5-C6-C10-F11 -60°; C6-C10-S13-O14 39°; C10-S13-C16-N17 60°, 0.158
- 4: N5-C6-C7-N8 -15°; C6-C7-N8-H29 -27°; N5-C6-C10-F11 -52°; C6-C10-S13-O14 -172°; C10-S13-C16-N17 91°; hydrogen bond N8-H···N17 2.09 Å, 0.185
- 5: N5-C6-C7-N8 20°; C6-C7-N8-H29 -176°; N5-C6-C10-F11 69°; C6-C10-S13-O14 -149°; C10-S13-C16-N17 -66°; hydrogen bond N5-H···N17 2.02 Å; hydrogen bond N8-H···N5 2.10 Å, 0.205